Reaction enthalpies from bond strengths (computed, isolated molecules, 298.15 K, bond dissociation enthalpies in kJ/mol, machine-learned potential, ±2 kJ/mol)

CS(=O)(=O)COC(=O)CN + ClCl (chlorine) -> Cl (hydrogen chloride) + NCC(=O)OCS(=O)(=O)CCl: ΔH -96.8 kJ/mol
  broken: H-C in CS(=O)(=O)COC(=O)CN 437.0, Cl-Cl in ClCl (chlorine) 242.0
  formed: H-Cl in Cl (hydrogen chloride) 431.1, C-Cl in NCC(=O)OCS(=O)(=O)CCl 344.7

COC(=O)CCC(C)[N+](=O)[O-] + F (hydrogen fluoride) -> COC(=O)CF + CC(C)[N+](=O)[O-]: ΔH 73.7 kJ/mol
  broken: C-C in COC(=O)CCC(C)[N+](=O)[O-] 371.0, F-H in F (hydrogen fluoride) 570.3
  formed: C-F in COC(=O)CF 436.1, C-H in CC(C)[N+](=O)[O-] 431.5

O=P(O)(O)OCC(O)C1CCC1 + C (methane) -> CC(O)C1CCC1 + COP(=O)(O)O (methyl phosphate): ΔH 40.5 kJ/mol
  broken: C-C in O=P(O)(O)OCC(O)C1CCC1 383.4, C-H in C (methane) 438.0
  formed: C-C in CC(O)C1CCC1 361.9, C-H in COP(=O)(O)O (methyl phosphate) 419.0